Bond lengths and angles (calculated, gas phase, atoms numbered as in the SMILES, hydrogens last)

C=CO[C@@H](/C=C/CO)c1ccco1:

| bond | length (Å) |
| --- | --- |
| C1=C2 | 1.332 |
| C2-O3 | 1.359 |
| O3-C4 | 1.415 |
| C4-C5 | 1.506 |
| C5=C6 | 1.329 |
| C6-C7 | 1.498 |
| C7-O8 | 1.413 |
| C4-C9 | 1.496 |
| C9:C10 | 1.354 |
| C10:C11 | 1.435 |
| C11:C12 | 1.353 |
| C12:O13 | 1.364 |
| O13:C9 | 1.360 |

| angle | value (degrees) |
| --- | --- |
| C1-C2-O3 | 128.2 |
| C2-O3-C4 | 117.1 |
| O3-C4-C5 | 113.6 |
| O3-C4-C9 | 105.6 |
| C5-C4-C9 | 110.9 |
| C4-C5-C6 | 124.2 |
| C5-C6-C7 | 124.2 |
| C6-C7-O8 | 114.3 |
| C4-C9-C10 | 133.3 |
| C4-C9-O13 | 115.8 |
| C10-C9-O13 | 110.8 |
| C9-C10-C11 | 105.9 |
| C10-C11-C12 | 106.3 |
| C11-C12-O13 | 110.5 |

C=CO[C@@H](/C=C\COC)C(=C)C:

| bond | length (Å) |
| --- | --- |
| C1=C2 | 1.334 |
| C2-O3 | 1.355 |
| O3-C4 | 1.429 |
| C4-C5 | 1.501 |
| C5=C6 | 1.334 |
| C6-C7 | 1.498 |
| C7-O8 | 1.414 |
| O8-C9 | 1.412 |
| C4-C10 | 1.515 |
| C10=C11 | 1.333 |
| C10-C12 | 1.497 |

| angle | value (degrees) |
| --- | --- |
| C1-C2-O3 | 128.4 |
| C2-O3-C4 | 117.2 |
| O3-C4-C5 | 104.9 |
| O3-C4-C10 | 112.0 |
| C5-C4-C10 | 110.9 |
| C4-C5-C6 | 126.0 |
| C5-C6-C7 | 127.1 |
| C6-C7-O8 | 111.8 |
| C7-O8-C9 | 111.9 |
| C4-C10-C11 | 120.1 |
| C4-C10-C12 | 116.5 |
| C11-C10-C12 | 123.3 |

C=CO[C@@H](/C=C/COC)CC:

| bond | length (Å) |
| --- | --- |
| C1=C2 | 1.333 |
| C2-O3 | 1.355 |
| O3-C4 | 1.426 |
| C4-C5 | 1.500 |
| C5=C6 | 1.329 |
| C6-C7 | 1.491 |
| C7-O8 | 1.406 |
| O8-C9 | 1.408 |
| C4-C10 | 1.522 |
| C10-C11 | 1.521 |

| angle | value (degrees) |
| --- | --- |
| C1-C2-O3 | 128.4 |
| C2-O3-C4 | 117.6 |
| O3-C4-C5 | 112.7 |
| O3-C4-C10 | 106.5 |
| C5-C4-C10 | 111.2 |
| C4-C5-C6 | 124.5 |
| C5-C6-C7 | 124.4 |
| C6-C7-O8 | 110.9 |
| C7-O8-C9 | 111.3 |
| C4-C10-C11 | 112.9 |